# Tautomeric equilibria, computed (gas phase, 298.15 K, ±0.5 kcal/mol)

tautomer A: tautomer B | ΔH (A to B) (kcal/mol) | ΔG (A to B) (kcal/mol)
- OC=CC([SiH3])Cc1ccncc1: O=CCC([SiH3])Cc1ccncc1 | -7.2 | -6.9